Reaction enthalpies from bond strengths (calculated, gas phase, 298.15 K, bond dissociation enthalpies in kcal/mol, machine-learned potential, ±0.6 kcal/mol)

CC(=O)Nc1nc(C(N)=O)cs1 + CCl -> CC(=O)Nc1nc(C(C)=O)cs1 + NCl
Broken: C-N in CC(=O)Nc1nc(C(N)=O)cs1 102.8, C-Cl in CCl 83.6
Formed: C-C in CC(=O)Nc1nc(C(C)=O)cs1 87.6, N-Cl in NCl 61.3
ΔH = 186.4 - 148.9 = 37.5 kcal/mol

CC(=O)c1ccccc1C(C)=O + Cl -> CC(=O)c1cccc(Cl)c1C(C)=O + [H][H]
Broken: C-H in CC(=O)c1ccccc1C(C)=O 113.0, Cl-H in Cl 103.0
Formed: C-Cl in CC(=O)c1cccc(Cl)c1C(C)=O 96.0, H-H in [H][H] 104.1
ΔH = 216.0 - 200.1 = 15.9 kcal/mol

C=CC([SiH3])OC=CBr + CCl -> CC([SiH3])OC=CBr + C=CCl
Broken: C-C in C=CC([SiH3])OC=CBr 93.2, C-Cl in CCl 83.6
Formed: C-C in CC([SiH3])OC=CBr 81.7, C-Cl in C=CCl 94.6
ΔH = 176.8 - 176.3 = 0.5 kcal/mol